Deprotonation enthalpies of CP(C)C(N)C(=O)NCCc1ccccc1, calculated (gas phase, 298.15 K, ±3 kJ/mol):

| ion formed | atom | deprotonation enthalpy (kJ/mol) |
| --- | --- | --- |
| CP(C)C(N)C(=O)[N-]CCc1ccccc1 | N | 1471 |
| CP(C)[C-](N)C(=O)NCCc1ccccc1 | C | 1515 |
| CP(C)C([NH-])C(=O)NCCc1ccccc1 | N | 1551 |